# Acidities of NC1CC(O)OC1=O (computed, gas phase, 298.15 K, machine-learned potential, ±1.9 kJ/mol)

ion formed: atom | deprotonation enthalpy (kJ/mol)
N[C-]1CC(O)OC1=O: C | 1523